**Deprotonation enthalpies of CC(C)C1CC(O)CO1, computed (isolated molecules, 298.15 K, from a machine-learned potential, ±0.02 eV)**

ion formed: atom | deprotonation enthalpy (eV)
CC(C)C1CC([O-])CO1: O | 16.025